Conformers (computed, isolated molecules, atoms numbered as in the SMILES, hydrogens last, ±0.4 kJ/mol)

N[C@H]1CCC[C@@H](/N=N/c2cncnn2)C1

conformer: shape | energy above the lowest (kJ/mol)
- 1: H16-N1-C2-C3 179°; C5-C6-N7-N8 -126°; N7-N8-C9-C10 5°; N1 on C2 equatorial; N7 on C6 equatorial | 0.0
- 2: H16-N1-C2-C3 -64°; C5-C6-N7-N8 -125°; N7-N8-C9-C10 -28°; N1 on C2 equatorial; N7 on C6 equatorial | 0.3
- 3: H16-N1-C2-C3 58°; C5-C6-N7-N8 -117°; N7-N8-C9-C10 29°; N1 on C2 equatorial; N7 on C6 equatorial | 0.6
- 4: H16-N1-C2-C3 -62°; C5-C6-N7-N8 8°; N7-N8-C9-C10 29°; N1 on C2 equatorial; N7 on C6 equatorial | 4.7
- 5: H16-N1-C2-C3 179°; C5-C6-N7-N8 -119°; N7-N8-C9-C10 140°; N1 on C2 equatorial; N7 on C6 equatorial | 5.0

Cc1cccc(NCC(C)(C)C)c1

- 1: C5-C6-N7-C8 -166°; C6-N7-C8-C9 178°; N7-C8-C9-C10 179° | 0.0
- 2: C5-C6-N7-C8 -16°; C6-N7-C8-C9 -178°; N7-C8-C9-C10 -60° | 0.1
- 3: C5-C6-N7-C8 159°; C6-N7-C8-C9 113°; N7-C8-C9-C10 60° | 0.6
- 4: C5-C6-N7-C8 22°; C6-N7-C8-C9 -112°; N7-C8-C9-C10 -60° | 1.0
- 5: C5-C6-N7-C8 -27°; C6-N7-C8-C9 -85°; N7-C8-C9-C10 -179° | 2.2